# Reaction enthalpies from bond strengths (computed, gas phase, 298.15 K, bond dissociation enthalpies in kJ/mol, from a machine-learned potential, ±2 kJ/mol)

Cc1ccc2c(C(F)(F)F)c[nH]c2c1 + N (ammonia) → NC(F)(F)F + Cc1ccc2cc[nH]c2c1; broken C-C in Cc1ccc2c(C(F)(F)F)c[nH]c2c1 498.9, N-H in N (ammonia) 448.6; formed C-N in NC(F)(F)F 436.3, C-H in Cc1ccc2cc[nH]c2c1 501.1; ΔH 947.5 - 937.4 = 10.1 kJ/mol

CC(C)(C)CNC(=O)CCN + BrBr (bromine) → CC(C)(C)CNC(=O)CBr + NCBr; broken C-C in CC(C)(C)CNC(=O)CCN 341.3, Br-Br in BrBr (bromine) 192.5; formed C-Br in CC(C)(C)CNC(=O)CBr 280.1, C-Br in NCBr 285.1; ΔH 533.8 - 565.2 = -31.4 kJ/mol